Computed vibrations of NS(=O)(=O)Cc1ncon1, C3H5N3O3S (isolated molecules, harmonic):

Vibrational wavenumbers, cm⁻¹: 64, 78, 122, 256, 262, 311, 354, 361, 460, 494, 552, 627, 643, 690, 783, 790, 872, 912, 916, 934, 979, 1005, 1111, 1159, 1163, 1208, 1276, 1310, 1381, 1436, 1446, 1532, 1602, 1608, 3084, 3152, 3279, 3511, 3637
Zero-point energy: 271 kJ/mol
Entropy at 298.15 K (vibrations below 60 cm^-1 counted as 60): 392.3 J/(mol K)
Rotational constants (GHz): 3.074, 0.754, 0.703